**Enthalpies of homolysis (calculated, isolated molecules, 298.15 K, some bonds left out, from a machine-learned potential, ±0.6 kcal/mol)**

C=Cc1ccncc1Sc1cccc(C(=O)O)c1

bond: radicals formed; enthalpy of homolysis (kcal/mol)
C-S: C=Cc1ccncc1[S] + O=C(O)c1c[c]ccc1; 81.2
C-S: C=Cc1[c]cncc1 + O=C(O)c1cccc([S])c1; 81.4
C-H: C=[C]c1ccncc1Sc1cccc(C(=O)O)c1 + [H] (hydrogen atom); 102.4
C-C: C=Cc1ccncc1Sc1c[c]ccc1 + O=[C]O; 106.5
C-H: C=Cc1c[c]ncc1Sc1cccc(C(=O)O)c1 + [H] (hydrogen atom); 107.8
C-H: C=Cc1ccn[c]c1Sc1cccc(C(=O)O)c1 + [H] (hydrogen atom); 108.4
O-H: C=Cc1ccncc1Sc1cccc(C([O])=O)c1 + [H] (hydrogen atom); 109.6
C-O: C=Cc1ccncc1Sc1cccc([C]=O)c1 + [OH] (hydroxyl radical); 109.6
C-H: [CH]=Cc1ccncc1Sc1cccc(C(=O)O)c1 + [H] (hydrogen atom); 111.1
C-H: C=Cc1[c]cncc1Sc1cccc(C(=O)O)c1 + [H] (hydrogen atom); 112.6
C-H: C=Cc1ccncc1Sc1c[c]cc(C(=O)O)c1 + [H] (hydrogen atom); 112.9
C-H: C=Cc1ccncc1Sc1[c]ccc(C(=O)O)c1 + [H] (hydrogen atom); 113.4
C-H: C=Cc1ccncc1Sc1cc[c]c(C(=O)O)c1 + [H] (hydrogen atom); 114.4
C-H: C=Cc1ccncc1Sc1[c]c(C(=O)O)ccc1 + [H] (hydrogen atom); 114.5
C-C: [CH]=C (vinyl radical) + O=C(O)c1cccc(Sc2[c]ccnc2)c1; 117.1

C=Cc1ccoc1C#CC1CCCCC1

C-H: C=Cc1ccoc1C#C[C]1CCCCC1 + [H] (hydrogen atom); 82.6
C-H: C=Cc1ccoc1C#CC1C[CH]CCC1 + [H] (hydrogen atom); 99.1
C-H: C=Cc1ccoc1C#CC1CC[CH]CC1 + [H] (hydrogen atom); 99.2
C-H: C=Cc1ccoc1C#CC1[CH]CCCC1 + [H] (hydrogen atom); 100.2
C-H: C=[C]c1ccoc1C#CC1CCCCC1 + [H] (hydrogen atom); 104.3
C-H: [CH]=Cc1ccoc1C#CC1CCCCC1 + [H] (hydrogen atom); 111.5
C-C: [C]#Cc1occc1C=C + [CH]1CCCCC1; 114.8
C-H: C=Cc1c[c]oc1C#CC1CCCCC1 + [H] (hydrogen atom); 119.5
C-H: C=Cc1[c]coc1C#CC1CCCCC1 + [H] (hydrogen atom); 119.8
C-C: [CH]=C (vinyl radical) + C(#CC1CCCCC1)c1[c]cco1; 125.3
C-C: C=Cc1[c]occ1 + [C]#CC1CCCCC1; 148.2

C=Cc1cn[nH]c1

N-H: C=CC1=C[N]N=C1 + [H] (hydrogen atom); 100.8
C-H: C=[C]c1cn[nH]c1 + [H] (hydrogen atom); 105.3
C-H: [CH]=Cc1cn[nH]c1 + [H] (hydrogen atom); 111.5
C-H: C=Cc1[c]n[nH]c1 + [H] (hydrogen atom); 117.1
C-H: C=Cc1[c][nH]nc1 + [H] (hydrogen atom); 119.7
C-C: [CH]=C (vinyl radical) + [c]1cn[nH]c1; 123.5

C=Cc1cn[nH]c1NCC

C-N: C=Cc1cn[nH]c1[NH] + [CH2]C (ethyl radical); 64.9
N-H: C=Cc1cn[nH]c1[N]CC + [H] (hydrogen atom); 81.0
C-C: [CH2]Nc1[nH]ncc1C=C + [CH3] (methyl radical); 82.3
N-H: C=CC1=C(NCC)[N]N=C1 + [H] (hydrogen atom); 87.9
C-H: C=Cc1cn[nH]c1N[CH]C + [H] (hydrogen atom); 91.5
C-H: [CH2]CNc1[nH]ncc1C=C + [H] (hydrogen atom); 102.2
C-H: C=[C]c1cn[nH]c1NCC + [H] (hydrogen atom); 104.0
C-N: C=Cc1[c][nH]nc1 + CC[NH]; 106.4
C-H: [CH]=Cc1cn[nH]c1NCC + [H] (hydrogen atom); 109.7
C-H: C=Cc1[c]n[nH]c1NCC + [H] (hydrogen atom); 116.5
C-C: [CH]=C (vinyl radical) + CCNc1[c]cn[nH]1; 124.4

C=Cc1cnc(Br)nc1C(=O)Cc1nc2cnncc2[nH]1

C-C: C=Cc1cnc(Br)nc1[C]=O + [CH2]c1nc2cnncc2[nH]1; 77.8
C-Br: C=Cc1cn[c]nc1C(=O)Cc1nc2cnncc2[nH]1 + [Br] (bromine atom); 78.6
C-H: C=Cc1cnc(Br)nc1C(=O)[CH]c1nc2cnncc2[nH]1 + [H] (hydrogen atom); 82.1
C-C: C=Cc1[c]nc(Br)nc1 + O=[C]Cc1nc2cnncc2[nH]1; 92.1
C-H: C=[C]c1cnc(Br)nc1C(=O)Cc1nc2cnncc2[nH]1 + [H] (hydrogen atom); 101.4
N-H: C=Cc1cnc(Br)nc1C(=O)CC1=Nc2cnncc2[N]1 + [H] (hydrogen atom); 104.7
C-C: [CH2]C(=O)c1nc(Br)ncc1C=C + [c]1nc2cnncc2[nH]1; 104.8
C-H: C=Cc1[c]nc(Br)nc1C(=O)Cc1nc2cnncc2[nH]1 + [H] (hydrogen atom); 107.4
C-H: C=Cc1cnc(Br)nc1C(=O)Cc1nc2cnn[c]c2[nH]1 + [H] (hydrogen atom); 107.7
C-H: C=Cc1cnc(Br)nc1C(=O)Cc1nc2[c]nncc2[nH]1 + [H] (hydrogen atom); 108.9
C-H: [CH]=Cc1cnc(Br)nc1C(=O)Cc1nc2cnncc2[nH]1 + [H] (hydrogen atom); 111.1
C-C: [CH]=C (vinyl radical) + O=C(Cc1nc2cnncc2[nH]1)c1[c]cnc(Br)n1; 118.6

C=Cc1cnc(Cc2ccc(C(N)=O)s2)cn1

C-H: C=Cc1cnc([CH]c2ccc(C(N)=O)s2)cn1 + [H] (hydrogen atom); 76.7
C-C: C=Cc1cn[c]cn1 + [CH2]c1ccc(C(N)=O)s1; 84.0
C-C: [CH2]c1cnc(C=C)cn1 + NC(=O)c1cc[c]s1; 94.5
C-N: C=Cc1cnc(Cc2ccc([C]=O)s2)cn1 + [NH2] (amino radical); 96.8
C-C: C=Cc1cnc(Cc2cc[c]s2)cn1 + N[C]=O; 105.7
C-H: C=Cc1cnc(Cc2ccc(C(N)=O)s2)[c]n1 + [H] (hydrogen atom); 106.8
C-H: C=Cc1[c]nc(Cc2ccc(C(N)=O)s2)cn1 + [H] (hydrogen atom); 107.0
N-H: C=Cc1cnc(Cc2ccc(C([NH])=O)s2)cn1 + [H] (hydrogen atom); 110.3
C-H: [CH]=Cc1cnc(Cc2ccc(C(N)=O)s2)cn1 + [H] (hydrogen atom); 111.8
C-C: [CH]=C (vinyl radical) + NC(=O)c1ccc(Cc2cn[c]cn2)s1; 113.3
C-H: C=Cc1cnc(Cc2c[c]c(C(N)=O)s2)cn1 + [H] (hydrogen atom); 114.1
C-H: C=Cc1cnc(Cc2[c]cc(C(N)=O)s2)cn1 + [H] (hydrogen atom); 115.3

C=Cc1cnc(OCC)nc1C

C-O: C=Cc1cnc([O])nc1C + [CH2]C (ethyl radical); 76.5
C-C: [CH2]Oc1ncc(C=C)c(C)n1 + [CH3] (methyl radical); 89.7
C-H: [CH2]c1nc(OCC)ncc1C=C + [H] (hydrogen atom); 91.6
C-H: C=Cc1cnc(O[CH]C)nc1C + [H] (hydrogen atom); 97.3
C-C: C=Cc1[c]nc(OCC)nc1 + [CH3] (methyl radical); 98.4
C-H: [CH2]COc1ncc(C=C)c(C)n1 + [H] (hydrogen atom); 102.7
C-H: C=[C]c1cnc(OCC)nc1C + [H] (hydrogen atom); 102.9
C-H: C=Cc1[c]nc(OCC)nc1C + [H] (hydrogen atom); 105.9
C-O: C=Cc1cn[c]nc1C + CC[O]; 107.6
C-H: [CH]=Cc1cnc(OCC)nc1C + [H] (hydrogen atom); 111.2
C-C: [CH]=C (vinyl radical) + CCOc1nc[c]c(C)n1; 117.8